Conformers of C=NC(=O)CCC(=O)O (computed, gas phase, atoms numbered as in the SMILES, hydrogens last, machine-learned potential, ±0.1 kcal/mol)

| conformer | shape | relative energy (kcal/mol) |
| --- | --- | --- |
| 1 | C1-N2-C3-O4 -70°; N2-C3-C5-C6 -151°; C3-C5-C6-C7 63°; C5-C6-C7-O8 -1°; C6-C7-O9-H16 179° | 0.00 |
| 2 | C1-N2-C3-O4 59°; N2-C3-C5-C6 34°; C3-C5-C6-C7 61°; C5-C6-C7-O8 -10°; C6-C7-O9-H16 179° | 1.63 |
| 3 | C1-N2-C3-O4 -52°; N2-C3-C5-C6 -177°; C3-C5-C6-C7 -177°; C5-C6-C7-O8 4°; C6-C7-O9-H16 -179° | 1.97 |
| 4 | C1-N2-C3-O4 -56°; N2-C3-C5-C6 -174°; C3-C5-C6-C7 61°; C5-C6-C7-O8 -159°; C6-C7-O9-H16 179° | 2.35 |